**Calculated proton affinities of CC(=O)CBC(F)F (gas phase, 298.15 K, ±1.9 kJ/mol)**

ion formed	atom	proton affinity (kJ/mol)
CC(=[OH+])CBC(F)F	O	833.7